Computed enthalpies of homolysis (gas phase, 298.15 K, machine-learned potential, ±0.5 kcal/mol)

c1ccc2c(c1)CSCN2:

{"bond": "C-H", "radicals_formed": "[c]1ccc2c(c1)CSCN2 + [H]", "enthalpy_of_homolysis_kcal_per_mol": 113.4}
{"bond": "C-H", "radicals_formed": "[c]1cccc2c1NCSC2 + [H]", "enthalpy_of_homolysis_kcal_per_mol": 113.3}
{"bond": "C-H", "radicals_formed": "[c]1ccc2c(c1)NCSC2 + [H]", "enthalpy_of_homolysis_kcal_per_mol": 112.8}
{"bond": "C-H", "radicals_formed": "[c]1cccc2c1CSCN2 + [H]", "enthalpy_of_homolysis_kcal_per_mol": 112.1}
{"bond": "N-H", "radicals_formed": "c1ccc2c(c1)CSC[N]2 + [H]", "enthalpy_of_homolysis_kcal_per_mol": 86.2}
{"bond": "C-H", "radicals_formed": "[CH]1Nc2ccccc2CS1 + [H]", "enthalpy_of_homolysis_kcal_per_mol": 85.7}
{"bond": "C-H", "radicals_formed": "[CH]1SCNc2ccccc21 + [H]", "enthalpy_of_homolysis_kcal_per_mol": 81.4}

c1ccc2c(c1)NCN2CNC1CCCCCO1:

{"bond": "C-H", "radicals_formed": "[c]1cccc2c1N(CNC1CCCCCO1)CN2 + [H]", "enthalpy_of_homolysis_kcal_per_mol": 113.7}
{"bond": "C-H", "radicals_formed": "[c]1cccc2c1NCN2CNC1CCCCCO1 + [H]", "enthalpy_of_homolysis_kcal_per_mol": 113.5}
{"bond": "C-H", "radicals_formed": "[c]1ccc2c(c1)NCN2CNC1CCCCCO1 + [H]", "enthalpy_of_homolysis_kcal_per_mol": 113.1}
{"bond": "C-H", "radicals_formed": "[c]1ccc2c(c1)N(CNC1CCCCCO1)CN2 + [H]", "enthalpy_of_homolysis_kcal_per_mol": 112.9}
{"bond": "N-H", "radicals_formed": "c1ccc2c(c1)NCN2C[N]C1CCCCCO1 + [H]", "enthalpy_of_homolysis_kcal_per_mol": 99.3}
{"bond": "C-H", "radicals_formed": "[CH]1CCCCOC1NCN1CNc2ccccc21 + [H]", "enthalpy_of_homolysis_kcal_per_mol": 97.7}
{"bond": "C-H", "radicals_formed": "[CH]1CCCOC(NCN2CNc3ccccc32)C1 + [H]", "enthalpy_of_homolysis_kcal_per_mol": 97.7}
{"bond": "C-H", "radicals_formed": "[CH]1CCOC(NCN2CNc3ccccc32)CC1 + [H]", "enthalpy_of_homolysis_kcal_per_mol": 96.5}
{"bond": "C-H", "radicals_formed": "[CH]1CCCC(NCN2CNc3ccccc32)OC1 + [H]", "enthalpy_of_homolysis_kcal_per_mol": 96.4}
{"bond": "C-H", "radicals_formed": "[CH]1CCCCC(NCN2CNc3ccccc32)O1 + [H]", "enthalpy_of_homolysis_kcal_per_mol": 96.2}
{"bond": "C-H", "radicals_formed": "c1ccc2c(c1)NCN2CN[C]1CCCCCO1 + [H]", "enthalpy_of_homolysis_kcal_per_mol": 93.4}
{"bond": "C-H", "radicals_formed": "[CH](NC1CCCCCO1)N1CNc2ccccc21 + [H]", "enthalpy_of_homolysis_kcal_per_mol": 93.2}
{"bond": "C-N", "radicals_formed": "[NH]CN1CNc2ccccc21 + [CH]1CCCCCO1", "enthalpy_of_homolysis_kcal_per_mol": 85.8}
{"bond": "C-H", "radicals_formed": "[CH]1Nc2ccccc2N1CNC1CCCCCO1 + [H]", "enthalpy_of_homolysis_kcal_per_mol": 84.6}
{"bond": "C-N", "radicals_formed": "[CH2]N1CNc2ccccc21 + [NH]C1CCCCCO1", "enthalpy_of_homolysis_kcal_per_mol": 78.6}
{"bond": "N-H", "radicals_formed": "c1ccc2c(c1)[N]CN2CNC1CCCCCO1 + [H]", "enthalpy_of_homolysis_kcal_per_mol": 75.3}
{"bond": "C-N", "radicals_formed": "c1ccc2c(c1)[N]CN2 + [CH2]NC1CCCCCO1", "enthalpy_of_homolysis_kcal_per_mol": 58.6}

c1ccc2c(c1)NCO2:

{"bond": "C-H", "radicals_formed": "[c]1cccc2c1OCN2 + [H]", "enthalpy_of_homolysis_kcal_per_mol": 114.7}
{"bond": "C-H", "radicals_formed": "[c]1cccc2c1NCO2 + [H]", "enthalpy_of_homolysis_kcal_per_mol": 114.1}
{"bond": "C-H", "radicals_formed": "[c]1ccc2c(c1)NCO2 + [H]", "enthalpy_of_homolysis_kcal_per_mol": 113.4}
{"bond": "C-H", "radicals_formed": "[c]1ccc2c(c1)OCN2 + [H]", "enthalpy_of_homolysis_kcal_per_mol": 113.0}
{"bond": "C-H", "radicals_formed": "[CH]1Nc2ccccc2O1 + [H]", "enthalpy_of_homolysis_kcal_per_mol": 89.5}
{"bond": "N-H", "radicals_formed": "c1ccc2c(c1)[N]CO2 + [H]", "enthalpy_of_homolysis_kcal_per_mol": 76.5}

c1ccc2c(c1)OCC1CCCCC21:

{"bond": "C-H", "radicals_formed": "[c]1cccc2c1OCC1CCCCC21 + [H]", "enthalpy_of_homolysis_kcal_per_mol": 114.4}
{"bond": "C-H", "radicals_formed": "[c]1ccc2c(c1)C1CCCCC1CO2 + [H]", "enthalpy_of_homolysis_kcal_per_mol": 113.3}
{"bond": "C-H", "radicals_formed": "[c]1ccc2c(c1)OCC1CCCCC21 + [H]", "enthalpy_of_homolysis_kcal_per_mol": 112.7}
{"bond": "C-H", "radicals_formed": "[c]1cccc2c1C1CCCCC1CO2 + [H]", "enthalpy_of_homolysis_kcal_per_mol": 111.4}
{"bond": "C-H", "radicals_formed": "[CH]1CCCC2COc3ccccc3C12 + [H]", "enthalpy_of_homolysis_kcal_per_mol": 99.4}
{"bond": "C-H", "radicals_formed": "[CH]1CCC2c3ccccc3OCC2C1 + [H]", "enthalpy_of_homolysis_kcal_per_mol": 99.1}
{"bond": "C-H", "radicals_formed": "[CH]1CCCC2c3ccccc3OCC12 + [H]", "enthalpy_of_homolysis_kcal_per_mol": 99.0}
{"bond": "C-H", "radicals_formed": "[CH]1CCC2COc3ccccc3C2C1 + [H]", "enthalpy_of_homolysis_kcal_per_mol": 98.9}
{"bond": "C-H", "radicals_formed": "c1ccc2c(c1)OC[C]1CCCCC12 + [H]", "enthalpy_of_homolysis_kcal_per_mol": 98.5}
{"bond": "C-H", "radicals_formed": "[CH]1Oc2ccccc2C2CCCCC12 + [H]", "enthalpy_of_homolysis_kcal_per_mol": 94.7}
{"bond": "C-H", "radicals_formed": "c1ccc2c(c1)OCC1CCCC[C]21 + [H]", "enthalpy_of_homolysis_kcal_per_mol": 85.3}